**Geometry and vibrations, computed (isolated molecules, Å, at the energy minimum)**

**C=C[C@@]12CCCS[C@]1(S(N)(=O)=O)c1c(ccn1C#CN(C)O)C2, C15H19N3O3S2**

Vibrational wavenumbers, cm⁻¹: 20, 32, 47, 73, 83, 91, 101, 114, 149, 153, 174, 180, 212, 233, 238, 252, 267, 274, 280, 291, 315, 332, 335, 345, 359, 371, 394, 410, 422, 464, 468, 477, 489, 510, 537, 554, 569, 582, 597, 603, 660, 671, 694, 702, 727, 750, 795, 817, 837, 841, 864, 871, 898, 916, 932, 938, 945, 975, 982, 1036, 1040, 1053, 1065, 1070, 1085, 1110, 1129, 1132, 1156, 1162, 1188, 1190, 1199, 1218, 1223, 1259, 1272, 1312, 1321, 1325, 1350, 1380, 1382, 1392, 1403, 1411, 1444, 1450, 1456, 1467, 1483, 1485, 1486, 1492, 1501, 1513, 1535, 1606, 1611, 1687, 2322, 3033, 3040, 3040, 3044, 3059, 3077, 3095, 3106, 3119, 3131, 3154, 3165, 3167, 3242, 3252, 3277, 3503, 3615, 3806
Zero-point energy: 9.022 eV
Entropy at 298.15 K (vibrations below 60 cm^-1 counted as 60): 648.1 J/(mol K)
Rotational constants (GHz): 0.374, 0.184, 0.165

42
C=C[C@@]12CCCS[C@]1(S(N)(=O)=O)c1c(ccn1C#CN(C)O)C2 C15H19N3O3S2
C -2.740 0.689 2.350
C -2.597 0.738 1.028
C -2.159 -0.389 0.113
C -3.222 -0.470 -0.994
C -2.929 -1.386 -2.173
C -1.676 -0.951 -2.907
S -0.221 -1.134 -1.849
C -0.665 -0.115 -0.392
S -0.362 1.647 -0.769
N 1.037 1.757 -1.591
O -1.398 2.019 -1.682
O -0.159 2.342 0.459
C 0.086 -0.677 0.770
C -0.632 -1.593 1.472
C 0.228 -2.181 2.442
C 1.453 -1.589 2.287
N 1.387 -0.669 1.243
C 2.406 0.123 0.862
C 3.361 0.796 0.556
N 4.308 1.652 0.114
C 5.589 1.052 -0.238
O 4.567 2.673 1.092
C -2.007 -1.714 0.905
H -2.504 -0.188 2.936
H -3.082 1.561 2.888
H -2.833 1.664 0.517
H -4.147 -0.784 -0.505
H -3.392 0.538 -1.375
H -2.819 -2.424 -1.854
H -3.777 -1.346 -2.860
H -1.757 0.080 -3.251
H -1.463 -1.592 -3.762
H 1.025 1.212 -2.443
H 1.836 1.537 -1.007
H -0.010 -2.934 3.174
H 2.375 -1.701 2.829
H 6.205 1.813 -0.706
H 5.396 0.248 -0.943
H 6.097 0.658 0.644
H 4.061 3.421 0.759
H -2.804 -1.819 1.639
H -2.062 -2.567 0.224

**C#CC[C@@H](N)CN(C)C, C7H14N2**

Vibrational wavenumbers, cm⁻¹: 53, 69, 103, 127, 200, 252, 263, 289, 333, 339, 375, 405, 409, 470, 486, 600, 640, 652, 849, 862, 904, 923, 961, 1029, 1068, 1077, 1079, 1123, 1160, 1174, 1212, 1252, 1271, 1304, 1314, 1324, 1384, 1400, 1440, 1448, 1467, 1470, 1491, 1495, 1505, 1510, 1518, 1636, 2174, 2924, 2939, 2945, 2979, 3043, 3071, 3079, 3086, 3093, 3128, 3131, 3464, 3500, 3592
Zero-point energy: 5.571 eV
Entropy at 298.15 K (vibrations below 60 cm^-1 counted as 60): 424.2 J/(mol K)
Rotational constants (GHz): 4.193, 0.702, 0.694

23
C#CC[C@@H](N)CN(C)C C7H14N2
C 1.835 -0.878 -3.838
C 1.720 -0.947 -2.639
C 1.539 -0.998 -1.191
C 0.298 -0.225 -0.746
N -0.888 -0.855 -1.301
C 0.192 -0.259 0.769
N -0.991 0.434 1.259
C -0.850 1.875 1.141
C -1.247 0.076 2.643
H 1.952 -0.828 -4.891
H 2.425 -0.587 -0.704
H 1.430 -2.038 -0.876
H 0.427 0.814 -1.075
H -1.709 -0.434 -0.883
H -0.930 -0.721 -2.303
H 1.111 0.157 1.215
H 0.114 -1.305 1.073
H -0.732 2.164 0.099
H 0.016 2.254 1.707
H -1.748 2.357 1.525
H -0.418 0.364 3.308
H -2.150 0.576 2.988
H -1.395 -0.999 2.721

**FC(F)/N=C/C=C\C(F)(F)F, C5H4F5N**

Vibrational wavenumbers, cm⁻¹: 28, 37, 76, 125, 159, 191, 293, 316, 364, 465, 489, 542, 559, 584, 594, 729, 752, 780, 846, 997, 1007, 1060, 1093, 1120, 1158, 1185, 1219, 1237, 1299, 1379, 1392, 1401, 1451, 1675, 1715, 3119, 3141, 3198, 3222
Zero-point energy: 2.541 eV
Entropy at 298.15 K (vibrations below 60 cm^-1 counted as 60): 426.0 J/(mol K)
Rotational constants (GHz): 2.659, 0.458, 0.427

15
FC(F)/N=C/C=C\C(F)(F)F C5H4F5N
F 1.206 -1.890 3.078
C 0.096 -1.540 2.399
F -0.293 -0.332 2.889
N 0.405 -1.536 1.010
C 0.120 -0.493 0.334
C 0.429 -0.489 -1.094
C 0.184 0.527 -1.927
C -0.454 1.818 -1.509
F 0.268 2.467 -0.588
F -1.674 1.634 -0.986
F -0.589 2.632 -2.557
H -0.694 -2.258 2.611
H -0.337 0.385 0.782
H 0.891 -1.390 -1.471
H 0.441 0.465 -2.973

**C#Cc1cnc(C#C)nc1, C8H4N2**

Vibrational wavenumbers, cm⁻¹: 68, 115, 176, 181, 303, 404, 417, 487, 491, 546, 560, 638, 661, 668, 670, 671, 676, 815, 844, 965, 992, 1057, 1196, 1236, 1272, 1304, 1402, 1458, 1562, 1624, 2170, 2181, 3187, 3187, 3461, 3464
Zero-point energy: 2.548 eV
Entropy at 298.15 K (vibrations below 60 cm^-1 counted as 60): 372.0 J/(mol K)
Rotational constants (GHz): 6.094, 0.741, 0.661

14
C#Cc1cnc(C#C)nc1 C8H4N2
C 3.278 1.095 1.655
C 2.248 0.749 1.131
C 1.030 0.342 0.513
C 0.273 1.210 -0.275
N -0.866 0.844 -0.851
C -1.258 -0.418 -0.635
C -2.489 -0.827 -1.250
C -3.522 -1.174 -1.764
N -0.616 -1.338 0.097
C 0.519 -0.949 0.664
H 4.184 1.400 2.117
H 0.602 2.228 -0.441
H -4.432 -1.480 -2.218
H 1.048 -1.682 1.258